One bond to hydrogen stretched or pressed, calculated positions (Å) and forces (eV/Å, ±0.009). Atoms in the order of the SMILES, hydrogens last

molecule,bond,relaxed length (Å),length (Å),"force on H, away from its neighbour (eV/Å)",energy above the relaxed shape (eV)
O=C1NC(=O)[C@@H](CCl)[C@@H]1O,C7–H14,1.086,0.999,3.801,0.152

## O=C1NC(=O)[C@@H](CCl)[C@@H]1O

Positions:
O1 -0.727 -1.844 -2.128
C2 -0.506 -1.245 -1.106
N3 -0.801 -1.661 0.174
C4 -0.610 -0.682 1.139
O5 -0.799 -0.818 2.317
C6 -0.161 0.583 0.417
C7 0.937 1.303 1.167
Cl8 2.410 0.298 1.280
C9 0.153 0.124 -1.000
O10 -0.354 1.019 -1.956
H11 -1.188 -2.567 0.389
H12 -1.032 1.244 0.369
H13 1.215 2.223 0.666
H14 0.648 1.492 2.104
H15 1.231 -0.028 -1.119
H16 -0.393 0.547 -2.795

Forces:
O1 -0.003 0.005 0.010
C2 0.017 0.015 -0.024
N3 -0.021 -0.040 0.016
C4 0.008 0.007 0.017
O5 0.007 0.004 -0.014
C6 0.006 -0.010 -0.093
C7 1.023 -0.685 -3.419
Cl8 0.025 -0.009 -0.006
C9 -0.028 0.001 0.010
O10 0.009 -0.027 -0.026
H11 0.007 0.024 -0.004
H12 0.012 -0.013 0.002
H13 0.015 -0.002 -0.071
H14 -1.068 0.709 3.579
H15 -0.005 0.000 0.000
H16 0.000 0.020 0.025